# Calculated bond lengths and angles (isolated molecules, atoms numbered as in the SMILES, hydrogens last)

## C=C/C=C(/C=O)Cc1ccccc1

bond	length (Å)
C1=C2	1.340
C2-C3	1.448
C3=C4	1.350
C4-C5	1.472
C5=O6	1.213
C4-C7	1.505
C7-C8	1.512
C8:C9	1.393
C9:C10	1.391
C10:C11	1.389
C11:C12	1.391
C12:C13	1.390
C13:C8	1.396

angle	value (degrees)
C1-C2-C3	122.4
C2-C3-C4	126.4
C3-C4-C5	116.5
C3-C4-C7	125.8
C5-C4-C7	117.8
C4-C5-O6	124.4
C4-C7-C8	111.9
C7-C8-C9	120.7
C7-C8-C13	120.4
C9-C8-C13	118.8
C8-C9-C10	120.8
C9-C10-C11	120.0
C10-C11-C12	119.6
C11-C12-C13	120.3

## C=C/C=C(\C=O)Cc1ccccc1

bond	length (Å)
C1=C2	1.340
C2-C3	1.452
C3=C4	1.351
C4-C5	1.473
C5=O6	1.214
C4-C7	1.510
C7-C8	1.501
C8:C9	1.394
C9:C10	1.391
C10:C11	1.391
C11:C12	1.391
C12:C13	1.391
C13:C8	1.394

angle	value (degrees)
C1-C2-C3	121.3
C2-C3-C4	127.7
C3-C4-C5	121.8
C3-C4-C7	123.6
C5-C4-C7	114.7
C4-C5-O6	122.7
C4-C7-C8	114.5
C7-C8-C9	120.6
C7-C8-C13	120.7
C9-C8-C13	118.6
C8-C9-C10	120.8
C9-C10-C11	120.1
C10-C11-C12	119.6
C11-C12-C13	120.1

## C=C/C=C(/C=O)N(C)C

bond	length (Å)
C1=C2	1.341
C2-C3	1.445
C3=C4	1.356
C4-C5	1.478
C5=O6	1.212
C4-N7	1.404
N7-C8	1.456
N7-C9	1.456

angle	value (degrees)
C1-C2-C3	122.9
C2-C3-C4	124.7
C3-C4-C5	115.9
C3-C4-N7	121.7
C5-C4-N7	122.3
C4-C5-O6	125.4
C4-N7-C8	114.9
C4-N7-C9	117.6
C8-N7-C9	112.0

## C=C/C=C(\C=O)N(C)C

bond	length (Å)
C1=C2	1.341
C2-C3	1.449
C3=C4	1.356
C4-C5	1.488
C5=O6	1.210
C4-N7	1.404
N7-C8	1.446
N7-C9	1.458

angle	value (degrees)
C1-C2-C3	121.6
C2-C3-C4	126.7
C3-C4-C5	122.9
C3-C4-N7	124.2
C5-C4-N7	112.5
C4-C5-O6	126.0
C4-N7-C8	116.6
C4-N7-C9	114.4
C8-N7-C9	111.6

## C=C/C=C(/C=O)OC

bond	length (Å)
C1=C2	1.340
C2-C3	1.444
C3=C4	1.353
C4-C5	1.472
C5=O6	1.211
C4-O7	1.351
O7-C8	1.432

angle	value (degrees)
C1-C2-C3	122.6
C2-C3-C4	124.5
C3-C4-C5	117.8
C3-C4-O7	120.2
C5-C4-O7	121.8
C4-C5-O6	125.5
C4-O7-C8	117.7

## C=C/C=C(/C=O)OC(C)=O

bond	length (Å)
C1=C2	1.339
C2-C3	1.446
C3=C4	1.342
C4-C5	1.471
C5=O6	1.209
C4-O7	1.377
O7-C8	1.374
C8-C9	1.493
C8=O10	1.196

angle	value (degrees)
C1-C2-C3	122.4
C2-C3-C4	125.0
C3-C4-C5	121.8
C3-C4-O7	121.7
C5-C4-O7	116.4
C4-C5-O6	123.5
C4-O7-C8	114.9
O7-C8-C9	110.4
O7-C8-O10	122.5
C9-C8-O10	127.1